## Calculated heats of reaction (isolated molecules, 298.15 K, ±0.7 kcal/mol)

reaction: type | ΔH (kcal/mol) | ΔG (kcal/mol)
N#CC(CCl)C(=O)NCC(N)=O + water (O) → NC(=O)CNC(=O)C(CCl)C(N)=O: addition of water to the C≡N bond | -22.2 | -10.4
N#CC(CCl)C(=O)NCC(N)=O + water (O) → ammonia (N) + N#CC(CCl)C(=O)NCC(=O)O: hydrolysis of the C(=O)-N bond | 2.6 | 2.2
N#CC(CCl)C(=O)NCC(N)=O → C=C(C#N)C(=O)NCC(N)=O + hydrogen chloride (Cl): loss of hydrogen chloride | 10.2 | -0.3
N#CC(CCl)C(=O)NCC(N)=O + chlorine (ClCl) → N#CC(Cl)(CCl)C(=O)NCC(N)=O + hydrogen chloride (Cl): chlorination of a saturated carbon | -22.4 | -21.2
N#CC1CCC(=O)C(Br)C1 + methanol (CO) → COC1(O)CCC(C#N)CC1Br: addition of methanol to the carbonyl group | -12.1 | 1.6
N#CC1CCC(=O)C(Br)C1 + ammonia (N) → N#CC1CCC(=O)C(N)C1 + hydrogen bromide (Br): exchange of bromine for amino | 1.4 | 1.8
N#CC1CCC(=O)C(Br)C1 + hydrogen cyanide (C#N) → N#CC1CCC(O)(C#N)C(Br)C1: addition of hydrogen cyanide to the carbonyl group | -14.7 | -2.9
N#CC1CCC(=O)C(Br)C1 + hydrogen chloride (Cl) → N#CC1CCC(=O)C(Cl)C1 + hydrogen bromide (Br): exchange of bromine for chlorine | 2.4 | 2.4
O=C(O)C(O)C(=O)OCC1CC1 → O=C(CO)OCC1CC1 + carbon dioxide (O=C=O): loss of carbon dioxide | -8.4 | -20.1
O=C(O)C(O)C(=O)OCC1CC1 + methane (C) → lactic acid (CC(O)C(=O)O) + O=COCC1CC1: exchange of groups with methane | 5.0 | 2.0
O=C(O)C(O)C(=O)OCC1CC1 + hydrogen ([H][H]) → CC(C)COC(=O)C(O)C(=O)O: opening of the three-membered ring with hydrogen | -38.4 | -30.5
O=C(O)C(O)C(=O)OCC1CC1 + methylamine (CN) → CNC(=O)C(O)C(=O)OCC1CC1 + water (O): condensation of the acid with methylamine | -10.1 | -9.6
NC1CC(=O)N(C(F)(F)F)C1 + chlorine (ClCl) → NC1CC(=O)N(C(F)(F)F)C1Cl + hydrogen chloride (Cl): chlorination of a saturated carbon | -31.7 | -30.8
NC1CC(=O)N(C(F)(F)F)C1 + chlorine (ClCl) → NC1(Cl)CC(=O)N(C(F)(F)F)C1 + hydrogen chloride (Cl): chlorination of a saturated carbon | -33.7 | -32.9